Calculated electron affinities of radicals (isolated molecules, 298.15 K, ±0.6 kcal/mol)

radical,anion,electron affinity (kcal/mol)
[CH2]C(=O)Nc1ccccc1C(N)=O,[CH2-]C(=O)Nc1ccccc1C(N)=O,45.0
CC(=O)OC1C[C](C(=O)O)CO1,CC(=O)OC1C[C-](C(=O)O)CO1,46.3
C#Cc1cccc(NC([CH2])=O)c1C(C)=O,C#Cc1cccc(NC([CH2-])=O)c1C(C)=O,48.7
[CH2]C(=O)OC1CC(C(=O)O)CO1,[CH2-]C(=O)OC1CC(C(=O)O)CO1,51.9
C#Cc1cccc(NC(C)=O)c1C([CH2])=O,C#Cc1cccc(NC(C)=O)c1C([CH2-])=O,62.1
C=CC1=Cc2cccc(C(F)(F)F)c2[N]1,C=Cc1cc2cccc(C(F)(F)F)c2[n-]1,67.9
[O]C(O)(C=O)C[SiH3],O=CC([O-])(O)C[SiH3],68.1
C#Cc1cccc([N]C(C)=O)c1C(C)=O,C#Cc1cccc([N-]C(C)=O)c1C(C)=O,71.3
CC(=O)[N]c1ccccc1C(N)=O,CC(=O)[N-]c1ccccc1C(N)=O,77.2
CC(=O)Nc1ccccc1C([NH])=O,CC(=O)Nc1ccccc1C([NH-])=O,84.5
[C]#Cc1cccc(NC(C)=O)c1C(C)=O,[C-]#Cc1cccc(NC(C)=O)c1C(C)=O,85.3
CC(=O)OC1CC(C([O])=O)CO1,CC(=O)OC1CC(C(=O)[O-])CO1,88.3